## Geometry (calculated, isolated molecules, Å, at the energy minimum)

### C=C(/C=C/CC(C)=O)c1ccc(OC)cc1, C14H16O2

Rotational constants (GHz): 0.762, 0.263, 0.205

32
C=C(/C=C/CC(C)=O)c1ccc(OC)cc1 C14H16O2
C 3.69 -2.02 3.11
H 3.59 -3.10 3.16
H 4.68 -1.75 2.77
H -3.44 -1.89 -1.08
H 3.52 -1.63 4.12
C -0.25 0.26 -1.22
H -3.22 2.70 -1.55
H 0.91 4.00 -2.41
C -0.71 -1.87 1.00
H 0.59 -0.41 -1.14
C 0.14 3.94 -3.18
C 1.20 -1.64 2.57
H 0.88 1.72 -2.30
H -3.51 0.53 -0.37
H 0.37 -0.10 1.25
H 0.46 3.24 -3.95
C 0.24 -1.13 1.55
C 2.66 -1.46 2.16
H -0.01 4.92 -3.61
H -0.83 -2.91 1.31
C -2.40 2.00 -1.46
C -2.55 0.79 -0.81
C -1.16 2.35 -2.01
C -1.67 -1.42 -0.01
H 1.03 -2.70 2.79
H 1.08 -1.11 3.53
O 2.96 -0.90 1.13
C -0.08 1.47 -1.89
C -1.48 -0.10 -0.68
H -2.88 -3.14 0.16
C -2.73 -2.19 -0.33
O -1.10 3.56 -2.62

### C=C(/C=C\CC(C)=O)c1ccc(OC)cc1, C14H16O2

Rotational constants (GHz): 0.692, 0.436, 0.304

32
C=C(/C=C\CC(C)=O)c1ccc(OC)cc1 C14H16O2
H -2.32 1.01 -0.33
C -2.01 -1.13 -0.40
H 0.49 -2.75 1.21
O 0.86 2.79 -0.95
C -3.86 -0.42 -1.69
H 3.10 2.31 0.90
C 1.54 -1.16 3.27
H 0.14 1.77 -3.15
H 2.36 -0.96 3.94
H 1.88 -0.16 -0.50
C 0.75 1.06 -2.59
H 3.16 0.87 -1.10
H -4.61 -0.88 -2.32
C 2.51 1.40 0.86
H 1.60 0.74 -3.20
C -1.21 -2.18 0.05
C -0.64 0.41 0.84
C 2.13 0.85 2.02
C 2.23 0.87 -0.51
H -3.29 0.30 -2.28
H -0.42 1.42 1.14
C -0.14 -1.93 0.88
C 1.24 1.69 -1.31
H -4.34 0.10 -0.86
H 2.48 1.32 2.93
H -1.44 -3.19 -0.28
H 0.17 0.17 -2.34
C 1.30 -0.36 2.22
C -1.72 0.17 0.00
O -3.03 -1.47 -1.23
H 0.93 -2.03 3.47
C 0.17 -0.63 1.30

### C[C@H](C=O)CCF, C5H9FO

Rotational constants (GHz): 3.452, 1.859, 1.443

16
C[C@H](C=O)CCF C5H9FO
H -1.42 -1.70 -1.54
H 0.15 -2.18 -0.88
H 0.16 -0.70 1.65
C -0.77 -1.63 -0.67
C 0.63 1.36 1.37
H 0.96 2.05 0.60
H 1.31 1.41 2.22
C 0.09 0.49 -1.58
O 1.20 0.94 -1.70
C -0.45 -0.17 -0.33
F -0.61 1.80 1.82
H -1.39 0.34 -0.09
H -0.62 0.52 -2.43
H -1.27 -2.10 0.17
H 1.50 -0.39 0.55
C 0.51 -0.05 0.84

### CN(c1cnn[nH]1)[C@H]1CS[C@H]1[C@H](O)c1cccnn1, C11H14N6OS

Rotational constants (GHz): 0.499, 0.324, 0.260

33
CN(c1cnn[nH]1)[C@H]1CS[C@H]1[C@H](O)c1cccnn1 C11H14N6OS
H -2.07 -3.10 -1.15
C -0.54 -3.90 0.14
H 1.04 -4.25 1.58
H 1.40 -0.23 1.75
H 1.07 -0.74 -0.89
H -0.39 3.31 1.36
C -0.11 1.10 -1.14
C 2.51 2.42 0.48
N 3.57 1.87 1.14
C 0.36 -3.53 1.14
H -1.61 0.68 1.14
H 2.59 3.35 -0.04
S -0.56 -0.62 -2.71
C 0.81 -0.01 -1.65
N 1.90 0.58 1.41
C -1.35 -2.91 -0.37
C -1.44 0.37 -1.43
H -1.56 2.91 0.09
H -0.02 3.68 -0.34
N -0.36 -1.36 1.15
H -3.00 -0.89 -0.70
N 0.08 1.63 0.22
H 1.69 0.32 -2.19
C -2.07 -0.46 -0.30
N 0.44 -2.30 1.63
C -1.23 -1.63 0.18
C 1.42 1.59 0.65
H -2.22 1.00 -1.84
C -0.50 2.96 0.34
N 3.20 0.75 1.69
O -2.44 0.38 0.75
H -0.57 -4.91 -0.23
H -0.05 1.93 -1.86

### C=CCC(=O)C[C@H](O)[N+](=O)[O-], C6H9NO4

Rotational constants (GHz): 2.270, 0.571, 0.546

20
C=CCC(=O)C[C@H](O)[N+](=O)[O-] C6H9NO4
N 1.60 0.91 -2.23
O 1.24 2.66 -0.63
C -2.14 -1.26 0.79
H 2.90 1.55 -0.73
O 2.20 -0.13 -2.49
C 1.82 1.44 -0.79
C 1.33 0.36 0.16
H 1.86 -0.58 -0.03
O -0.91 0.99 -0.33
C -0.16 0.13 0.10
O 0.88 1.53 -2.97
H 0.28 2.52 -0.64
H -2.13 -1.93 2.78
C -0.66 -1.20 0.60
H -2.74 -0.96 -0.06
H -0.33 -1.93 -0.15
C -2.71 -1.64 1.92
H 1.58 0.67 1.18
H -3.79 -1.68 2.02
H -0.13 -1.45 1.52

### CS(=O)(=O)Cn1cncc1C(=O)O, C6H8N2O4S

Rotational constants (GHz): 1.160, 0.576, 0.437

21
CS(=O)(=O)Cn1cncc1C(=O)O C6H8N2O4S
C -1.43 0.48 2.06
O 1.97 1.91 -0.81
C 0.18 0.63 -2.19
O -1.02 -1.98 -0.63
O -2.83 -1.53 0.61
H -3.17 -2.22 0.03
C -0.92 -0.32 1.07
H -2.44 0.49 2.42
H -0.08 -0.38 -2.48
H 2.39 -0.53 0.57
O 2.70 -0.06 -2.13
N -0.47 1.32 2.55
H 1.58 1.49 1.99
C -1.55 -1.35 0.26
S 1.72 0.60 -1.33
H -0.57 1.08 -1.55
H 1.14 -1.46 -0.30
C 0.62 1.02 1.88
C 1.42 -0.48 0.07
N 0.42 0.03 0.97
H 0.35 1.25 -3.07